Computed proton affinities (gas phase, 298.15 K, ±0.6 kcal/mol)

O=C1CCC(=O)N1

| ion formed | atom | proton affinity (kcal/mol) |
| --- | --- | --- |
| O=C1CCC(=[OH+])N1 | O | 195.4 |

O=C1NC(=O)C(Br)C1S

| ion formed | atom | proton affinity (kcal/mol) |
| --- | --- | --- |
| O=C1NC(=[OH+])C(S)C1Br | O | 191.0 |
| O=C1NC(=[OH+])C(Br)C1S | O | 190.9 |
| O=C1NC(=O)C(Br)C1[SH2+] | S | 181.1 |

O=C1NC(=O)C(C(=O)O)C1CCl

| ion formed | atom | proton affinity (kcal/mol) |
| --- | --- | --- |
| O=C1NC(=[OH+])C(C(=O)O)C1CCl | O | 198.8 |
| O=C1NC(=O)C(C(O)=[OH+])C1CCl | O | 195.9 |
| O=C(O)C1C(=O)NC(=[OH+])C1CCl | O | 193.4 |

O=C1NC(=O)C(C(F)(F)F)C1CF

| ion formed | atom | proton affinity (kcal/mol) |
| --- | --- | --- |
| O=C1NC(=[OH+])C(C(F)(F)F)C1CF | O | 189.6 |
| O=C1NC(=[OH+])C(CF)C1C(F)(F)F | O | 188.6 |

O=C1NC(=O)C(C(F)(F)F)C1c1ccccc1

| ion formed | atom | proton affinity (kcal/mol) |
| --- | --- | --- |
| O=C1NC(=[OH+])C(c2ccccc2)C1C(F)(F)F | O | 196.4 |
| O=C1NC(=[OH+])C(C(F)(F)F)C1c1ccccc1 | O | 193.8 |

O=C1NC(=O)C(C(F)(F)F)C1c1ccncc1

| ion formed | atom | proton affinity (kcal/mol) |
| --- | --- | --- |
| O=C1NC(=O)C(C(F)(F)F)C1c1cc[nH+]cc1 | N | 219.9 |
| O=C1NC(=[OH+])C(c2ccncc2)C1C(F)(F)F | O | 190.9 |
| O=C1NC(=[OH+])C(C(F)(F)F)C1c1ccncc1 | O | 189.6 |

O=C1NC(=O)C(C2CC2)C1S

| ion formed | atom | proton affinity (kcal/mol) |
| --- | --- | --- |
| O=C1NC(=[OH+])C(C2CC2)C1S | O | 199.7 |
| O=C1NC(=[OH+])C(S)C1C1CC1 | O | 198.7 |
| O=C1NC(=O)C(C2CC2)C1[SH2+] | S | 186.7 |

O=C1NC(=O)C(C2CC2)C1c1ccc(Cl)cc1

| ion formed | atom | proton affinity (kcal/mol) |
| --- | --- | --- |
| O=C1NC(=[OH+])C(c2ccc(Cl)cc2)C1C1CC1 | O | 202.6 |
| O=C1NC(=[OH+])C(C2CC2)C1c1ccc(Cl)cc1 | O | 202.5 |